## Geometry and vibrations of CC(=O)[C@@H]1CC[C@H]([C@H]2CO2)CC1, C10H16O2 (computed, isolated molecules, Å, at the energy minimum)

28
CC(=O)[C@@H]1CC[C@H]([C@H]2CO2)CC1
H -1.609 -1.806 -0.583
H -1.718 -1.387 1.783
H -0.507 2.212 -0.197
C 0.363 -1.041 -0.975
C -0.218 1.186 0.032
H 1.345 -1.069 -0.498
H 2.027 1.100 -1.690
H 0.445 -1.597 -1.910
H -2.225 0.511 0.380
C -0.016 0.409 -1.267
O 0.645 2.290 -2.758
H 0.738 1.234 0.567
C 0.911 1.142 -3.571
C -0.654 -1.720 -0.059
H -1.426 1.089 1.826
C 0.236 -0.185 3.435
H 1.800 1.215 -4.184
C -0.888 -0.933 1.227
H -0.318 -2.728 0.181
O 1.253 -1.731 1.952
H 0.492 0.848 3.198
H 0.955 -0.569 4.153
H -0.958 0.430 -1.827
C 0.299 -1.017 2.176
C -1.270 0.518 0.910
H 0.038 0.713 -4.048
C 1.028 1.069 -2.118
H -0.766 -0.184 3.863

Frequencies (harmonic, cm-1): 55, 64, 70, 152, 161, 172, 186, 290, 310, 329, 389, 406, 444, 470, 494, 531, 559, 671, 762, 800, 823, 845, 878, 905, 928, 947, 972, 979, 999, 1007, 1060, 1088, 1103, 1114, 1117, 1155, 1166, 1172, 1188, 1211, 1215, 1238, 1283, 1294, 1308, 1327, 1338, 1370, 1373, 1385, 1393, 1394, 1410, 1464, 1472, 1482, 1486, 1493, 1503, 1508, 1535, 1763, 3001, 3005, 3014, 3031, 3038, 3038, 3044, 3083, 3085, 3088, 3101, 3108, 3112, 3115, 3160, 3203
Zero-point energy: 154.7 kcal/mol
Entropy at 298.15 K (vibrations below 60 cm^-1 counted as 60): 449.3 J/(mol K)
Rotational constants (GHz): 1.931, 0.517, 0.488